Computed reaction thermochemistry (gas phase, 298.15 K, ±3 kJ/mol)

reaction: type | heat of reaction (kJ/mol) | Gibbs energy of reaction (kJ/mol)
CCC1COO1 + ClCl ⇌ ClCCC1COO1 + Cl: chlorination of a saturated carbon | -119 | -116
CCC1COO1 + ClCl ⇌ CCC1(Cl)COO1 + Cl: chlorination of a saturated carbon | -139 | -135
CCC1COO1 + C ⇌ CC + CC1COO1: exchange of groups with methane | 11 | 9
O=P(O)(O)OCC(O)Cl + O ⇌ O=P(O)(O)O + OCC(O)Cl: hydrolysis of the phosphate | 11 | 3
O=P(O)(O)OCC(O)Cl + ClCl ⇌ O=P(O)(O)OC(Cl)C(O)Cl + Cl: chlorination of a saturated carbon | -108 | -105
O=P(O)(O)OCC(O)Cl ⇌ O=P(O)(O)OC=CO + Cl: loss of hydrogen chloride | 62 | 15
O=P(O)(O)OCC(O)Cl ⇌ O=P(O)(O)OC=CCl + O: loss of water | 76 | 21
O=P(O)(O)OCC(O)Cl + C ⇌ CCOP(=O)(O)O + OCCl: exchange of groups with methane | 36 | 19
O=P(O)(O)OCC(O)Cl + O ⇌ O=P(O)(O)OCC(O)O + Cl: exchange of chlorine for hydroxyl | -9 | -4
O=P(O)(O)OCC(O)Cl + C ⇌ CC(O)Cl + COP(=O)(O)O: exchange of groups with methane | 27 | 10
O=P(O)(O)OCC(O)Cl ⇌ O=C(Cl)COP(=O)(O)O + [H][H]: loss of hydrogen from the alcohol | 60 | 22
CC(=O)Oc1cc(N)cc(C(C)(C)C)c1 + ClCl ⇌ CC(=O)Oc1cc(N)c(Cl)c(C(C)(C)C)c1 + Cl: chlorination of the aromatic ring | -110 | -106
CC(=O)Oc1cc(N)cc(C(C)(C)C)c1 + C ⇌ CC(=O)Oc1cc(C)cc(N)c1 + CC(C)C: exchange of groups with methane | 13 | 0
CC(=O)Oc1cc(N)cc(C(C)(C)C)c1 + ClCl ⇌ CC(=O)Oc1cc(N)cc(C(C)(C)CCl)c1 + Cl: chlorination of a saturated carbon | -120 | -117
CC(=O)Oc1cc(N)cc(C(C)(C)C)c1 + O[N+](=O)[O-] ⇌ CC(=O)Oc1cc(C(C)(C)C)cc(N)c1[N+](=O)[O-] + O: nitration of the aromatic ring with nitric acid | -120 | -111
CC(=O)Oc1cc(N)cc(C(C)(C)C)c1 + O ⇌ CC(=O)O + CC(C)(C)c1cc(N)cc(O)c1: hydrolysis of the C(=O)-O bond | -9 | -14
CC(=O)Oc1cc(N)cc(C(C)(C)C)c1 + ClCl ⇌ CC(C)(C)c1cc(N)cc(OC(=O)CCl)c1 + Cl: chlorination of a saturated carbon | -96 | -92
CC(=O)Oc1cc(N)cc(C(C)(C)C)c1 + ClCl ⇌ CC(=O)Oc1cc(N)cc(C(C)(C)C)c1Cl + Cl: chlorination of the aromatic ring | -104 | -100
CC(=O)Oc1cc(N)cc(C(C)(C)C)c1 + O[N+](=O)[O-] ⇌ CC(=O)Oc1cc(N)c([N+](=O)[O-])c(C(C)(C)C)c1 + O: nitration of the aromatic ring with nitric acid | -101 | -92
O=[N+]([O-])C1CCN([N+](=O)[O-])CC1 + ClCl ⇌ O=[N+]([O-])N1CCC(Cl)([N+](=O)[O-])CC1 + Cl: chlorination of a saturated carbon | -114 | -110
O=[N+]([O-])C1CCN([N+](=O)[O-])CC1 + 3 [H][H] ⇌ NC1CCN([N+](=O)[O-])CC1 + 2 O: reduction of the nitro group with hydrogen | -439 | -426
O=[N+]([O-])C1CCN([N+](=O)[O-])CC1 + ClCl ⇌ O=[N+]([O-])C1CCN([N+](=O)[O-])CC1Cl + Cl: chlorination of a saturated carbon | -115 | -111
C=CC(CC#N)SC=CB(O)O + OO ⇌ C=CC(CC#N)S(=O)C=CB(O)O + O: oxidation of the sulfur atom with hydrogen peroxide | -210 | -199
C=CC(CC#N)SC=CB(O)O + ClCl ⇌ C=CC(SC=CB(O)O)C(Cl)C#N + Cl: chlorination of a saturated carbon | -96 | -93
C=CC(CC#N)SC=CB(O)O + O ⇌ N#CCC(CCO)SC=CB(O)O: addition of water to the C=C bond | -38 | 10
C=CC(CC#N)SC=CB(O)O + C ⇌ C=CCSC=CB(O)O + CCC#N: exchange of groups with methane | 9 | 2
C=CC(CC#N)SC=CB(O)O + O ⇌ CC(O)C(CC#N)SC=CB(O)O: addition of water to the C=C bond | -53 | -4
C=CC(CC#N)SC=CB(O)O + Br ⇌ N#CCC(CCBr)SC=CB(O)O: addition of hydrogen bromide to the C=C bond | -73 | -25
C=CC(CC#N)SC=CB(O)O + Cl ⇌ C=CC(CC#N)SC(Cl)CB(O)O: addition of hydrogen chloride to the C=C bond | -52 | -3